Tautomers, computed (isolated molecules, 298.15 K, from a machine-learned potential, ±0.016 eV):

tautomer A,tautomer B,ΔH (A to B) (eV),ΔG (A to B) (eV)
CN1CC(O)CC1=O,CN1CC(O)C=C1O,1.092,1.104
CN1CC(S(C)(=O)=O)CC1=O,CN1CC(S(C)(=O)=O)C=C1O,1.046,1.053
CN1CC(S)CC1=O,CN1CC(S)C=C1O,1.141,1.155